Calculated electron affinities of radicals (isolated molecules, 298.15 K, from a machine-learned potential, ±2 kJ/mol)

| radical | anion | electron affinity (kJ/mol) |
| --- | --- | --- |
| [NH]N1CCOC(F)C1 | [NH-]N1CCOC(F)C1 | 48 |
| [NH]N1CCOC(Cl)C1 | [NH-]N1CCOC(Cl)C1 | 56 |
| [NH]CN1CCOC(S)C1 | [NH-]CN1CCOC(S)C1 | 130 |
| NCN1CCOC([S])C1 | NCN1CCOC([S-])C1 | 223 |